## Calculated conformers (gas phase, atoms numbered as in the SMILES, hydrogens last, ±0.004 eV)

### CC(=O)OC#CCBr

| conformer | shape | relative energy (eV) |
| --- | --- | --- |
| 1 | C1-C2-O4-C5 180° | 0.000 |
| 2 | C1-C2-O4-C5 0° | 0.079 |

### CC(=O)OC#CCC(C)(C)C

| conformer | shape | relative energy (eV) |
| --- | --- | --- |
| 1 | C1-C2-O4-C5 -180°; C6-C7-C8-C9 -61° | 0.000 |
| 2 | C1-C2-O4-C5 179°; C6-C7-C8-C9 -179° | 0.022 |
| 3 | C1-C2-O4-C5 -1°; C6-C7-C8-C9 61° | 0.120 |
| 4 | C1-C2-O4-C5 0°; C6-C7-C8-C9 61° | 0.120 |
| 5 | C1-C2-O4-C5 0°; C6-C7-C8-C9 61° | 0.122 |

### CC(=O)OC#CCC(F)F

| conformer | shape | relative energy (eV) |
| --- | --- | --- |
| 1 | C1-C2-O4-C5 180°; C6-C7-C8-F9 67° | 0.000 |
| 2 | C1-C2-O4-C5 180°; C6-C7-C8-F9 -175° | 0.001 |
| 3 | C1-C2-O4-C5 179°; C6-C7-C8-F9 176° | 0.015 |
| 4 | C1-C2-O4-C5 -179°; C6-C7-C8-F9 59° | 0.054 |
| 5 | C1-C2-O4-C5 180°; C6-C7-C8-F9 -59° | 0.058 |

### CC(=O)OCC#CB(O)O

| conformer | shape | relative energy (eV) |
| --- | --- | --- |
| 1 | C1-C2-O4-C5 180°; C2-O4-C5-C6 179°; C7-B8-O9-H16 -180°; C7-B8-O10-H17 0° | 0.000 |
| 2 | C1-C2-O4-C5 -177°; C2-O4-C5-C6 77°; C7-B8-O9-H16 -1°; C7-B8-O10-H17 180° | 0.003 |
| 3 | C1-C2-O4-C5 179°; C2-O4-C5-C6 179°; C7-B8-O9-H16 0°; C7-B8-O10-H17 -180° | 0.011 |